Spider cut from silicon, H56Si46, heated, 1.5 ps at each temperature, computed:

| temperature (K) | bonds left from before heating | pieces | outcome |
| --- | --- | --- | --- |
| 300 | 100% | 1 | holds its shape |
| 700 | 100% | 1 | holds its shape |
| 1100 | 100% | 1 | holds its shape |
| 1600 | 100% | 1 | holds its shape |
| 2200 | 100% | 1 | holds its shape |